# Conformers of C[C@H]1CC[C@H]2CNC[C@@H]2N(CC(F)F)[C@@H]1C, calculated (gas phase, atoms numbered as in the SMILES, hydrogens last, machine-learned potential, ±0.1 kcal/mol)

conformer: shape, ΔE (kcal/mol)
- 1: C9-N10-C11-C12 105°; N10-C11-C12-F13 71°, 0.00
- 2: C9-N10-C11-C12 128°; N10-C11-C12-F13 175°, 0.43
- 3: C9-N10-C11-C12 110°; N10-C11-C12-F13 -56°, 1.87
- 4: C9-N10-C11-C12 63°; N10-C11-C12-F13 -79°, 3.68